Reaction energies (calculated, gas phase, 298.15 K, ±0.9 kcal/mol)

reaction: type | ΔH (kcal/mol) | Gibbs energy of reaction (kcal/mol)
- O=Cc1cccc(S(=O)(=O)NCCO)c1 + chlorine, ClCl -> O=Cc1cccc(S(=O)(=O)NC(Cl)CO)c1 + hydrogen chloride, Cl: chlorination of a saturated carbon | -30.3 | -29.2
- O=Cc1cccc(S(=O)(=O)NCCO)c1 + hydrogen, [H][H] -> O=S(=O)(NCCO)c1cccc(CO)c1: hydrogenation of the C=O bond | -14.8 | -6.4
- O=Cc1cccc(S(=O)(=O)NCCO)c1 + methylamine, CN -> CN=Cc1cccc(S(=O)(=O)NCCO)c1 + water, O: imine formation with methylamine | -6.2 | -4.1
- O=Cc1cccc(S(=O)(=O)NCCO)c1 + chlorine, ClCl -> O=Cc1cccc(S(=O)(=O)NCC(O)Cl)c1 + hydrogen chloride, Cl: chlorination of a saturated carbon | -33.7 | -33.2
- O=Cc1cccc(S(=O)(=O)NCCO)c1 + methanol, CO -> COC(O)c1cccc(S(=O)(=O)NCCO)c1: addition of methanol to the carbonyl group | -7.7 | 4.5
- O=Cc1cccc(S(=O)(=O)NCCO)c1 + hydroxylamine, NO -> O=S(=O)(NCCO)c1cccc(C=NO)c1 + water, O: oxime formation | -12.9 | -11.6
- O=Cc1cccc(S(=O)(=O)NCCO)c1 + methane, C -> CCNS(=O)(=O)c1cccc(C=O)c1 + methanol, CO: exchange of groups with methane | 6.9 | 3.8
- O=Cc1cccc(S(=O)(=O)NCCO)c1 + nitric acid, O[N+](=O)[O-] -> O=Cc1cccc(S(=O)(=O)NCCO)c1[N+](=O)[O-] + water, O: nitration of the aromatic ring with nitric acid | -19.9 | -18.8